Geometry and vibrations of C(=N/c1cn[nH]c1)/c1ccccn1, C9H8N4 (computed, isolated molecules, Å, at the energy minimum):

Harmonic vibrations (cm^-1): 33, 41, 87, 170, 181, 268, 316, 408, 444, 505, 516, 566, 612, 638, 655, 692, 735, 758, 782, 812, 870, 875, 912, 941, 948, 988, 1008, 1011, 1016, 1056, 1067, 1116, 1160, 1167, 1228, 1248, 1284, 1308, 1318, 1370, 1412, 1417, 1469, 1499, 1505, 1597, 1616, 1635, 1691, 3131, 3178, 3194, 3210, 3217, 3256, 3276, 3691
Zero-point energy: 425.3 kJ/mol
Entropy at 298.15 K (vibrations below 60 cm^-1 counted as 60): 419.4 J/(mol K)
Rotational constants (GHz): 1.830, 0.525, 0.453

21
C9H8N4
C -0.248 -1.116 -1.652
H 1.527 -2.447 0.796
C 0.247 0.318 3.192
N -2.006 0.168 -2.297
C -0.158 -0.901 -3.012
H -1.449 0.239 -4.246
N -1.208 -0.116 -3.340
H 0.561 -1.243 -3.734
C 0.280 1.638 2.762
H 0.609 2.905 1.053
C 0.555 1.892 1.424
N 0.608 -1.954 -0.926
H 0.968 0.970 -0.479
H -1.881 -0.380 -0.290
H 0.107 2.442 3.462
N 0.464 -0.724 2.387
C 0.690 -0.473 1.092
C -1.428 -0.434 -1.265
H 0.051 0.082 4.229
C 0.760 0.819 0.570
C 0.952 -1.686 0.274